**Effects of one substituent (computed, isolated molecules, 298.15 K, ±0.5 kcal/mol)**

Bond dissociation enthalpy

substituent	molecule	product	bond dissociation enthalpy (kcal/mol)
acetamido	CC(=O)NCCCCS(C)(=O)=O	CC(=O)N[CH]CCCS(C)(=O)=O + [H]	91.4
cyano	CS(=O)(=O)CCCCC#N	CS(=O)(=O)CCC[CH]C#N + [H]	93.3
cyclopropyl	CS(=O)(=O)CCCCC1CC1	CS(=O)(=O)CCC[CH]C1CC1 + [H]	96.3
nitro	CS(=O)(=O)CCCC[N+](=O)[O-]	CS(=O)(=O)CCC[CH][N+](=O)[O-] + [H]	97.2
hydroxymethyl	CS(=O)(=O)CCCCCO	CS(=O)(=O)CCC[CH]CO + [H]	99.8

substituent	molecule	product	bond dissociation enthalpy (kcal/mol)
ethynyl	C#CCNS(=O)(=O)c1cccc(C(F)(F)F)c1	C#C[CH2] + [NH]S(=O)(=O)c1cccc(C(F)(F)F)c1	77.0
H	CNS(=O)(=O)c1cccc(C(F)(F)F)c1	[CH3] + [NH]S(=O)(=O)c1cccc(C(F)(F)F)c1	89.0
methyl	CCNS(=O)(=O)c1cccc(C(F)(F)F)c1	[CH2]C + [NH]S(=O)(=O)c1cccc(C(F)(F)F)c1	90.0
methoxy	COCNS(=O)(=O)c1cccc(C(F)(F)F)c1	[CH2]OC + [NH]S(=O)(=O)c1cccc(C(F)(F)F)c1	90.3
isopropyl	CC(C)CNS(=O)(=O)c1cccc(C(F)(F)F)c1	[CH2]C(C)C + [NH]S(=O)(=O)c1cccc(C(F)(F)F)c1	91.0

Deprotonation enthalpy

substituent	molecule	product	deprotonation enthalpy (kcal/mol)
nitro	CCCCCCC[N+](=O)[O-]	CCCCCC[CH-][N+](=O)[O-]	354.7
acetyl	CCCCCCCC(C)=O	CCCCCC[CH-]C(C)=O	363.4
methylsulfonyl	CCCCCCCS(C)(=O)=O	CCCCCC[CH-]S(C)(=O)=O	368.4
carbamoyl	CCCCCCCC(N)=O	CCCCCC[CH-]C(N)=O	371.6
cyano	CCCCCCCC#N	CCCCCC[CH-]C#N	374.0